Calculated vibrations of COCS(=O)(=O)NCC(C)(C)C, C7H17NO3S (gas phase, harmonic)

Harmonic vibrations (cm^-1): 21, 37, 72, 84, 125, 166, 184, 189, 223, 231, 264, 279, 293, 315, 335, 359, 387, 408, 448, 458, 492, 523, 561, 629, 760, 768, 878, 928, 944, 952, 956, 963, 968, 983, 1053, 1080, 1111, 1152, 1184, 1190, 1229, 1233, 1256, 1298, 1299, 1330, 1341, 1388, 1395, 1404, 1406, 1433, 1458, 1465, 1486, 1486, 1491, 1495, 1500, 1502, 1513, 1518, 1525, 1528, 3006, 3023, 3026, 3027, 3033, 3037, 3098, 3098, 3102, 3106, 3106, 3111, 3113, 3118, 3123, 3160, 3577
Zero-point energy: 157.0 kcal/mol
Entropy at 298.15 K (vibrations below 60 cm^-1 counted as 60): 502.6 J/(mol K)
Rotational constants (GHz): 1.404, 0.454, 0.410